Calculated heats of reaction (isolated molecules, 298.15 K, ±0.4 to 1 kcal/mol):

reaction	type	heat of reaction (kcal/mol)	Gibbs energy of reaction (kcal/mol)
CN(C)C1NC1c1ccco1 + chlorine (ClCl) ⇌ CN(C)C1NC1c1occc1Cl + hydrogen chloride (Cl)	chlorination of the aromatic ring	-26.3	-25.7
CN(C)C1NC1c1ccco1 + chlorine (ClCl) ⇌ CN(C)C1(Cl)NC1c1ccco1 + hydrogen chloride (Cl)	chlorination of a saturated carbon	-32.1	-31.3
COC(=O)C1NC1[SiH3] + methane (C) ⇌ CC1NC1[SiH3] + methyl formate (COC=O)	exchange of groups with methane	9.6	7.7
COC(=O)C1NC1[SiH3] + chlorine (ClCl) ⇌ O=C(OCCl)C1NC1[SiH3] + hydrogen chloride (Cl)	chlorination of a saturated carbon	-27.8	-27.0
COC(=O)C1NC1c1ccc(N)cc1 + chlorine (ClCl) ⇌ COC(=O)C1NC1c1ccc(N)cc1Cl + hydrogen chloride (Cl)	chlorination of the aromatic ring	-28.0	-27.3
COC(=O)C1NC1c1ccc(N)cc1 + nitric acid (O[N+](=O)[O-]) ⇌ COC(=O)C1NC1c1ccc(N)c([N+](=O)[O-])c1 + water (O)	nitration of the aromatic ring with nitric acid	-32.5	-30.7
COC1NC1Br ⇌ COC1=CN1 + hydrogen bromide (Br)	loss of hydrogen bromide	54.8	43.0
COC1NC1Br + chlorine (ClCl) ⇌ COC1NC1(Cl)Br + hydrogen chloride (Cl)	chlorination of a saturated carbon	-24.7	-24.1
COC1NC1CF + chlorine (ClCl) ⇌ COC1NC1C(F)Cl + hydrogen chloride (Cl)	chlorination of a saturated carbon	-31.0	-30.5
COC1NC1CF + methane (C) ⇌ fluoromethane (CF) + COC1NC1C	exchange of groups with methane	4.8	3.5
COCC1NC1C(C)=O + hydrogen ([H][H]) ⇌ COCC1NC1C(C)O	hydrogenation of the C=O bond	-15.7	-6.5
COCC1NC1C(C)=O + hydroxylamine (NO) ⇌ COCC1NC1C(C)=NO + water (O)	oxime formation	-10.3	-9.3
COCC1NC1CCl ⇌ C=C1NC1COC + hydrogen chloride (Cl)	loss of hydrogen chloride	23.3	12.7
COCC1NC1CCl + methane (C) ⇌ CC1NC1CCl + dimethyl ether (COC)	exchange of groups with methane	5.6	4.2
COCC1NC1N(C)C + chlorine (ClCl) ⇌ COCC1NC1(Cl)N(C)C + hydrogen chloride (Cl)	chlorination of a saturated carbon	-34.5	-33.9
COCC1NC1N(C)C + chlorine (ClCl) ⇌ COC(Cl)C1NC1N(C)C + hydrogen chloride (Cl)	chlorination of a saturated carbon	-34.7	-34.1
COCC1NC1[N+](=O)[O-] + 3 hydrogen ([H][H]) ⇌ COCC1NC1N + 2 water (O)	reduction of the nitro group with hydrogen	-106.3	-102.9
COCC1NC1[N+](=O)[O-] + chlorine (ClCl) ⇌ COCC1(Cl)NC1[N+](=O)[O-] + hydrogen chloride (Cl)	chlorination of a saturated carbon	-26.0	-24.5
COCC1NC1c1ccc([N+](=O)[O-])cc1 + nitric acid (O[N+](=O)[O-]) ⇌ COCC1NC1c1ccc([N+](=O)[O-])cc1[N+](=O)[O-] + water (O)	nitration of the aromatic ring with nitric acid	-22.9	-20.6
COCC1NC1c1ccc([N+](=O)[O-])cc1 + 3 hydrogen ([H][H]) ⇌ COCC1NC1c1ccc(N)cc1 + 2 water (O)	reduction of the nitro group with hydrogen	-107.8	-104.8
COc1ccc(C2NC2C(C)(C)C)cc1 + chlorine (ClCl) ⇌ COc1ccc(C2NC2C(C)(C)C)cc1Cl + hydrogen chloride (Cl)	chlorination of the aromatic ring	-26.7	-26.2
COc1ccc(C2NC2C(C)(C)C)cc1 + chlorine (ClCl) ⇌ COc1ccc(C2NC2C(C)(C)C)c(Cl)c1 + hydrogen chloride (Cl)	chlorination of the aromatic ring	-29.8	-29.1
COc1ccc(C2NC2F)cc1 + chlorine (ClCl) ⇌ COc1ccc(C2NC2F)cc1Cl + hydrogen chloride (Cl)	chlorination of the aromatic ring	-26.1	-25.6
COc1ccc(C2NC2F)cc1 + chlorine (ClCl) ⇌ COc1ccc(C2NC2F)c(Cl)c1 + hydrogen chloride (Cl)	chlorination of the aromatic ring	-29.4	-28.7